# Geometry (calculated, gas phase, Å, at the energy minimum)

30
C12H15NO2
O -2.243 2.585 1.956
C -2.693 -0.391 0.941
H -3.599 0.153 0.695
H 1.841 -1.882 0.524
N 3.590 -0.452 -3.440
C 1.676 -1.361 -0.410
H -0.664 1.709 4.500
H 3.298 -0.320 -4.394
H -2.793 -0.858 1.921
C 0.426 -0.802 -0.667
H -0.360 -1.487 1.194
C 0.254 -0.135 -1.881
C -2.102 -1.381 -0.090
H -2.331 -1.080 -1.111
C 2.717 -1.265 -1.325
H 0.409 2.702 3.526
H 4.290 -1.171 -3.372
H 3.680 -1.704 -1.097
C -0.636 2.493 3.747
H -1.401 1.154 0.100
C -1.365 0.366 0.852
H 1.127 0.495 -3.735
C -0.684 -0.904 0.330
H -0.703 0.313 -2.120
O -0.782 0.880 2.048
H -1.124 3.388 4.116
C -1.326 2.026 2.501
H -2.322 -2.438 0.030
C 1.285 -0.032 -2.803
C 2.533 -0.601 -2.537
SMILES: CC(=O)O[C@@H]1CC[C@H]1c1ccc(N)cc1

28
C12H14O2
H 1.278 3.815 -1.422
C -1.956 -2.638 -2.351
H 2.626 3.701 -0.302
C 0.547 -0.662 0.534
O 0.020 3.371 1.368
C 0.767 3.031 0.487
H -2.162 -0.964 0.586
H 1.403 4.977 -0.077
H -0.134 -3.032 -3.415
C 0.741 0.480 2.358
H -0.572 -1.280 2.319
C -2.519 -2.050 -1.222
H 1.813 0.657 2.442
H -3.588 -2.091 -1.067
C 0.265 0.790 0.935
H 1.593 -0.725 0.228
H -2.584 -3.135 -3.076
C 0.225 -1.938 -1.605
C -0.581 -2.580 -2.540
O 0.987 1.743 0.159
H 0.219 0.963 3.177
C -1.710 -1.412 -0.290
C 0.445 -1.005 2.046
C -0.326 -1.347 -0.469
H -0.797 1.031 0.909
C 1.570 3.950 -0.383
H 1.296 -1.894 -1.757
H 1.133 -1.755 2.426
SMILES: CC(=O)O[C@@H]1CC[C@H]1c1ccccc1

25
C10H12O2S
C 1.088 0.406 -2.877
H 0.464 2.392 0.449
H 0.585 -3.378 1.004
H 0.066 0.785 -2.854
C 1.498 0.073 -1.476
C -2.738 1.568 -0.022
H 0.669 -1.820 2.976
H -3.760 1.728 -0.321
C 1.024 -1.270 0.368
H 2.087 -1.424 0.541
C -1.687 2.436 -0.096
C -0.487 1.879 0.422
H 1.181 0.331 1.911
C -0.040 -1.545 2.199
C 0.143 -2.390 0.914
O 0.799 -0.978 -1.004
H 1.099 -0.486 -3.497
S -2.271 0.079 0.680
H 1.752 1.162 -3.280
C 0.433 -0.287 1.421
H -0.782 -2.454 0.343
C -0.641 0.600 0.887
H -1.769 3.436 -0.494
H -1.038 -1.505 2.628
O 2.324 0.661 -0.824
SMILES: CC(=O)O[C@@H]1CC[C@@H]1c1cccs1

24
C8H16
C 1.112 -0.554 1.713
C -1.015 0.689 1.374
H -1.032 -0.672 -2.330
H 2.168 1.188 -0.911
C -0.121 -0.418 0.822
H 0.975 -0.977 -0.919
H -0.494 1.646 1.414
H -1.492 0.761 -1.388
H -1.790 -1.659 0.195
H 0.111 1.988 -2.859
H -1.216 -1.997 1.831
H 0.678 2.022 -0.427
C 0.347 -0.137 -0.604
H -1.326 0.439 2.389
C 0.430 1.069 -2.373
H 1.772 -1.341 1.345
H -0.282 -2.547 0.436
H 1.678 0.379 1.738
H 1.061 0.503 -3.057
C -0.653 0.164 -1.745
H 0.826 -0.802 2.736
C 1.082 1.172 -0.977
C -0.899 -1.733 0.821
H -1.917 0.816 0.775
SMILES: CC(C)(C)C1CCC1

25
C9H15N
H -0.404 -2.998 1.578
C -0.569 -0.244 0.147
H 0.699 0.219 -2.251
C 0.330 0.931 -0.227
H 0.906 1.959 -2.045
H 0.888 -1.846 -0.195
H -1.500 -0.332 2.208
C 0.303 1.101 -1.745
H 0.358 3.059 0.175
H -1.922 -2.406 0.867
C -0.875 -2.174 1.050
C -0.189 -1.697 -0.254
H -0.228 2.087 1.527
H 0.245 -0.651 2.145
C -0.696 -0.745 1.604
H 2.231 -0.137 -0.250
H -1.574 -0.047 -0.239
C -0.235 2.184 0.440
C 1.773 0.728 0.229
H 2.368 1.601 -0.041
H -1.263 2.363 0.122
H -0.716 1.260 -2.102
N -1.095 -2.605 -2.528
C -0.678 -2.211 -1.523
H 1.844 0.602 1.309
SMILES: CC(C)(C)[C@@H]1CC[C@H]1C#N

36
C12H24
H -3.342 -1.081 -0.649
H 3.120 0.337 -0.001
C -2.281 -0.850 -0.750
C 0.641 0.586 -2.393
H 0.851 3.061 -1.254
H -1.855 -1.533 -1.486
C 1.727 2.424 -1.120
C 2.584 0.098 -0.919
C -1.737 -2.428 1.093
C 1.325 0.951 -1.077
H 2.351 -0.968 -0.911
H 2.411 2.612 -1.949
H 0.334 -0.461 -2.406
C -1.574 -0.991 0.597
C 0.769 -0.625 1.710
H -2.793 -2.679 1.209
H 1.911 1.311 1.590
H 0.299 -1.444 -0.306
H -2.159 0.997 1.280
C -2.229 -0.043 1.602
H -0.247 1.200 -2.553
H 1.719 -1.149 1.621
H -2.193 0.164 -1.141
H 2.226 2.725 -0.199
H 1.318 0.747 -3.233
H 3.261 0.281 -1.754
H 0.284 -0.950 2.628
H 0.250 1.470 2.163
H -1.776 -0.126 2.590
H -1.297 -3.133 0.386
H -3.288 -0.287 1.702
H -1.251 -2.569 2.058
C 0.907 0.899 1.509
H -0.521 1.410 -0.121
C 0.331 0.754 0.077
C -0.076 -0.711 0.412
SMILES: CC(C)(C)[C@@H]1CC[C@H]1C(C)(C)C